**Bonds broken and formed, computed (isolated molecules, 298.15 K, bond dissociation enthalpies in kJ/mol, machine-learned potential, ±2 kJ/mol)**

Cc1nc2ccccc2[nH]1 + Cl -> Clc1nc2ccccc2[nH]1 + C
Broken: C-C in Cc1nc2ccccc2[nH]1 459.3, Cl-H in Cl 431.1
Formed: C-Cl in Clc1nc2ccccc2[nH]1 412.7, C-H in C 438.0
ΔH = 890.4 - 850.7 = 39.7 kJ/mol

Clc1nc2ccc(Br)cc2[nH]1 + [H][H] -> Brc1ccc2nc[nH]c2c1 + Cl
Broken: C-Cl in Clc1nc2ccc(Br)cc2[nH]1 412.8, H-H in [H][H] 435.4
Formed: C-H in Brc1ccc2nc[nH]c2c1 485.4, Cl-H in Cl 431.1
ΔH = 848.2 - 916.5 = -68.3 kJ/mol

Clc1nc2ccc(C3CC3)cc2[nH]1 + BrBr -> BrC1CC1 + Clc1nc2ccc(Br)cc2[nH]1
Broken: C-C in Clc1nc2ccc(C3CC3)cc2[nH]1 471.3, Br-Br in BrBr 192.5
Formed: C-Br in BrC1CC1 324.3, C-Br in Clc1nc2ccc(Br)cc2[nH]1 343.4
ΔH = 663.8 - 667.7 = -3.9 kJ/mol

Clc1nc2ccccc2[nH]1 + Br -> Brc1nc2ccccc2[nH]1 + Cl
Broken: C-Cl in Clc1nc2ccccc2[nH]1 412.7, Br-H in Br 364.7
Formed: C-Br in Brc1nc2ccccc2[nH]1 349.0, Cl-H in Cl 431.1
ΔH = 777.4 - 780.1 = -2.7 kJ/mol

FC(F)(F)c1nc2ccc(Br)cc2[nH]1 + ClCl -> Cl + FC(F)(F)c1nc2cc(Cl)c(Br)cc2[nH]1
Broken: H-C in FC(F)(F)c1nc2ccc(Br)cc2[nH]1 479.2, Cl-Cl in ClCl 242.0
Formed: H-Cl in Cl 431.1, C-Cl in FC(F)(F)c1nc2cc(Cl)c(Br)cc2[nH]1 399.1
ΔH = 721.2 - 830.2 = -109.0 kJ/mol